## Enthalpies of isomers (calculated, isolated molecules, 298.15 K)

### C14H15BN2O3S (±1.3 kJ/mol)

isomer: ΔH relative to the lowest isomer listed (kJ/mol)
- C#Cn1c(C#N)ccc1OCOB(O)[C@@H]1CSC[C@@H]1C=C: 11.3
- C#Cn1c(C#N)ccc1OCOB(O)[C@@H]1CSC[C@H]1C=C: 0.0

### C5H13BN2O2 (±0.8 kJ/mol)

- C/N=C(/CN(C)C)B(O)O: 1.2
- C/N=C(\CN(C)C)B(O)O: 0.0

### C7H16O2Si (±1.9 kJ/mol)

- CO/C=C/[C@@H](O)[Si](C)(C)C: 34.2
- CO/C=C(\O)C[Si](C)(C)C: 0.0

### C5H11ClO2 (±1.5 kJ/mol)

- COO[C@@H](C)CCCl: 245.2
- COC(C)(CCl)OC: 39.6
- OCC[C@@H](CO)CCl: 0.0

### C11H13Cl (±0.9 kJ/mol)

- ClC/C=C\CCc1ccccc1: 0.4
- ClC/C=C/CCc1ccccc1: 0.0

### C11H21NO2S (±1 kJ/mol)

- CO[C@H]1[C@@H](NO)C[C@H]1SC1CCCCC1: 16.7
- CO[C@@H]1[C@H](NO)C[C@H]1SC1CCCCC1: 3.1
- CO[C@@H]1[C@@H](NO)C[C@@H]1SC1CCCCC1: 2.9
- CO[C@@H]1[C@@H](NO)C[C@H]1SC1CCCCC1: 0.0

### C6H10N2O3S (±2 kJ/mol)

- CO/C(CS(C)(=O)=O)=N/CC#N: 243.1
- CN(CC#N)C(=O)CS(C)(=O)=O: 173.4
- CN(CS(C)(=O)=O)C(=O)CC#N: 166.6
- CC(=O)N/C=N\C(=O)C[S@@](C)=O: 139.1
- CC(=O)NCC(=S)OCC(N)=O: 57.3
- NC(=O)C[C@@H](S)C(=O)NCC=O: 43.3
- CC(=O)NCOC(=S)CC(N)=O: 41.6
- CC(=O)NCSC(=O)CC(N)=O: 0.0

### C15H28N4O2 (±1.3 kJ/mol)

- C#C[C@@H]1[C@H](C)[C@@]2(NN)N[C@](O)([C@H](O)C(C)C)C[C@]12N(C)C: 161.7
- C#C[C@@H]1[C@H](C)[C@@]2(NN)N[C@@](O)([C@@H](O)C(C)C)C[C@]12N(C)C: 155.1
- C#C[C@@H]1[C@@H](C)[C@]2(NN)N[C@](O)([C@H](O)C(C)C)C[C@]12N(C)C: 4.3
- C#C[C@@H]1[C@@H](C)[C@@]2(NN)N[C@@](O)([C@@H](O)C(C)C)C[C@@]12N(C)C: 0.0